**Bond strengths, calculated (gas phase, 298.15 K, machine-learned potential, ±0.4 kcal/mol)**

NCCC(=O)F:

{"bond": "C-C", "radicals_formed": "[CH2]N + [CH2]C(=O)F", "bond_dissociation_enthalpy_kcal_per_mol": 78.8}
{"bond": "C-N", "radicals_formed": "[NH2] + [CH2]CC(=O)F", "bond_dissociation_enthalpy_kcal_per_mol": 85.7}
{"bond": "C-H", "radicals_formed": "N[CH]CC(=O)F + [H]", "bond_dissociation_enthalpy_kcal_per_mol": 92.5}
{"bond": "C-H", "radicals_formed": "NC[CH]C(=O)F + [H]", "bond_dissociation_enthalpy_kcal_per_mol": 94.4}
{"bond": "C-C", "radicals_formed": "[CH2]CN + O=[C]F", "bond_dissociation_enthalpy_kcal_per_mol": 97.0}
{"bond": "N-H", "radicals_formed": "[NH]CCC(=O)F + [H]", "bond_dissociation_enthalpy_kcal_per_mol": 99.7}
{"bond": "C-F", "radicals_formed": "NCC[C]=O + [F]", "bond_dissociation_enthalpy_kcal_per_mol": 120.8}

Nc1ccc(CC(=O)F)cc1:

{"bond": "C-H", "radicals_formed": "Nc1ccc([CH]C(=O)F)cc1 + [H]", "bond_dissociation_enthalpy_kcal_per_mol": 80.4}
{"bond": "C-C", "radicals_formed": "[CH2]c1ccc(N)cc1 + O=[C]F", "bond_dissociation_enthalpy_kcal_per_mol": 82.7}
{"bond": "N-H", "radicals_formed": "[NH]c1ccc(CC(=O)F)cc1 + [H]", "bond_dissociation_enthalpy_kcal_per_mol": 91.3}
{"bond": "C-C", "radicals_formed": "Nc1cc[c]cc1 + [CH2]C(=O)F", "bond_dissociation_enthalpy_kcal_per_mol": 98.9}
{"bond": "C-N", "radicals_formed": "[NH2] + O=C(F)Cc1cc[c]cc1", "bond_dissociation_enthalpy_kcal_per_mol": 104.5}
{"bond": "C-H", "radicals_formed": "Nc1c[c]c(CC(=O)F)cc1 + [H]", "bond_dissociation_enthalpy_kcal_per_mol": 112.6}
{"bond": "C-H", "radicals_formed": "Nc1[c]cc(CC(=O)F)cc1 + [H]", "bond_dissociation_enthalpy_kcal_per_mol": 113.5}
{"bond": "C-F", "radicals_formed": "Nc1ccc(C[C]=O)cc1 + [F]", "bond_dissociation_enthalpy_kcal_per_mol": 121.0}

O=C(F)CBr:

{"bond": "C-Br", "radicals_formed": "[CH2]C(=O)F + [Br]", "bond_dissociation_enthalpy_kcal_per_mol": 61.0}
{"bond": "C-C", "radicals_formed": "O=[C]F + [CH2]Br", "bond_dissociation_enthalpy_kcal_per_mol": 90.4}
{"bond": "C-H", "radicals_formed": "O=C(F)[CH]Br + [H]", "bond_dissociation_enthalpy_kcal_per_mol": 92.1}
{"bond": "C-F", "radicals_formed": "O=[C]CBr + [F]", "bond_dissociation_enthalpy_kcal_per_mol": 117.5}

O=C(F)CC1CO1:

{"bond": "C-C", "radicals_formed": "[CH2]C(=O)F + [CH]1CO1", "bond_dissociation_enthalpy_kcal_per_mol": 91.3}
{"bond": "C-H", "radicals_formed": "O=C(F)[CH]C1CO1 + [H]", "bond_dissociation_enthalpy_kcal_per_mol": 92.5}
{"bond": "C-C", "radicals_formed": "O=[C]F + [CH2]C1CO1", "bond_dissociation_enthalpy_kcal_per_mol": 93.2}
{"bond": "C-H", "radicals_formed": "O=C(F)C[C]1CO1 + [H]", "bond_dissociation_enthalpy_kcal_per_mol": 104.2}
{"bond": "C-H", "radicals_formed": "O=C(F)CC1[CH]O1 + [H]", "bond_dissociation_enthalpy_kcal_per_mol": 104.2}
{"bond": "C-F", "radicals_formed": "O=[C]CC1CO1 + [F]", "bond_dissociation_enthalpy_kcal_per_mol": 121.5}

O=C(F)CCF:

{"bond": "C-C", "radicals_formed": "[CH2]C(=O)F + [CH2]F", "bond_dissociation_enthalpy_kcal_per_mol": 87.0}
{"bond": "C-H", "radicals_formed": "O=C(F)[CH]CF + [H]", "bond_dissociation_enthalpy_kcal_per_mol": 95.7}
{"bond": "C-C", "radicals_formed": "O=[C]F + [CH2]CF", "bond_dissociation_enthalpy_kcal_per_mol": 96.1}
{"bond": "C-H", "radicals_formed": "O=C(F)C[CH]F + [H]", "bond_dissociation_enthalpy_kcal_per_mol": 100.6}
{"bond": "C-F", "radicals_formed": "[CH2]CC(=O)F + [F]", "bond_dissociation_enthalpy_kcal_per_mol": 111.6}
{"bond": "C-F", "radicals_formed": "O=[C]CCF + [F]", "bond_dissociation_enthalpy_kcal_per_mol": 121.6}

O=C(F)COC(F)(F)F:

{"bond": "C-O", "radicals_formed": "[CH2]C(=O)F + [O]C(F)(F)F", "bond_dissociation_enthalpy_kcal_per_mol": 88.4}
{"bond": "C-C", "radicals_formed": "O=[C]F + [CH2]OC(F)(F)F", "bond_dissociation_enthalpy_kcal_per_mol": 90.9}
{"bond": "C-H", "radicals_formed": "O=C(F)[CH]OC(F)(F)F + [H]", "bond_dissociation_enthalpy_kcal_per_mol": 92.0}
{"bond": "C-O", "radicals_formed": "[O]CC(=O)F + F[C](F)F", "bond_dissociation_enthalpy_kcal_per_mol": 103.4}
{"bond": "C-F", "radicals_formed": "O=[C]COC(F)(F)F + [F]", "bond_dissociation_enthalpy_kcal_per_mol": 120.0}
{"bond": "C-F", "radicals_formed": "O=C(F)CO[C](F)F + [F]", "bond_dissociation_enthalpy_kcal_per_mol": 127.6}

O=C(F)COc1ccccc1:

{"bond": "C-O", "radicals_formed": "[CH2]C(=O)F + [O]c1ccccc1", "bond_dissociation_enthalpy_kcal_per_mol": 58.6}
{"bond": "C-H", "radicals_formed": "O=C(F)[CH]Oc1ccccc1 + [H]", "bond_dissociation_enthalpy_kcal_per_mol": 87.6}
{"bond": "C-C", "radicals_formed": "O=[C]F + [CH2]Oc1ccccc1", "bond_dissociation_enthalpy_kcal_per_mol": 90.1}
{"bond": "C-O", "radicals_formed": "[O]CC(=O)F + [c]1ccccc1", "bond_dissociation_enthalpy_kcal_per_mol": 102.3}
{"bond": "C-H", "radicals_formed": "O=C(F)COc1[c]cccc1 + [H]", "bond_dissociation_enthalpy_kcal_per_mol": 112.1}
{"bond": "C-H", "radicals_formed": "O=C(F)COc1c[c]ccc1 + [H]", "bond_dissociation_enthalpy_kcal_per_mol": 112.8}
{"bond": "C-H", "radicals_formed": "O=C(F)COc1cc[c]cc1 + [H]", "bond_dissociation_enthalpy_kcal_per_mol": 113.8}
{"bond": "C-F", "radicals_formed": "O=[C]COc1ccccc1 + [F]", "bond_dissociation_enthalpy_kcal_per_mol": 120.1}

O=C(F)CS:

{"bond": "C-S", "radicals_formed": "[CH2]C(=O)F + [SH]", "bond_dissociation_enthalpy_kcal_per_mol": 67.8}
{"bond": "C-H", "radicals_formed": "O=C(F)[CH]S + [H]", "bond_dissociation_enthalpy_kcal_per_mol": 83.2}
{"bond": "C-C", "radicals_formed": "O=[C]F + [CH2]S", "bond_dissociation_enthalpy_kcal_per_mol": 87.2}
{"bond": "S-H", "radicals_formed": "O=C(F)C[S] + [H]", "bond_dissociation_enthalpy_kcal_per_mol": 88.0}
{"bond": "C-F", "radicals_formed": "O=[C]CS + [F]", "bond_dissociation_enthalpy_kcal_per_mol": 119.4}